# Calculated conformers of C=C/C=C(/O)C(=O)C(C)=O (gas phase, atoms numbered as in the SMILES, hydrogens last, ±0.1 kcal/mol)

| conformer | shape | energy above the lowest (kcal/mol) |
| --- | --- | --- |
| 1 | C1-C2-C3-C4 180°; C3-C4-O5-H15 -180°; C3-C4-C6-O7 0°; C4-C6-C8-C9 180°; hydrogen bond O5-H···O10 1.75 Å | 0.00 |
| 2 | C1-C2-C3-C4 -178°; C3-C4-O5-H15 -176°; C3-C4-C6-O7 172°; C4-C6-C8-C9 120°; hydrogen bond O5-H···O7 1.98 Å | 0.57 |
| 3 | C1-C2-C3-C4 177°; C3-C4-O5-H15 176°; C3-C4-C6-O7 -172°; C4-C6-C8-C9 -116°; hydrogen bond O5-H···O7 1.98 Å | 0.58 |